**Bonds broken and formed (calculated, gas phase, 298.15 K, bond dissociation enthalpies in kcal/mol, ±0.5 kcal/mol)**

C=Cc1ccc(CC)nn1 + CCl → C + C=Cc1nnc(CC)cc1Cl
Broken: H-C in C=Cc1ccc(CC)nn1 110.0, C-Cl in CCl 83.6
Formed: H-C in C 104.7, C-Cl in C=Cc1nnc(CC)cc1Cl 92.9
ΔH = 193.6 - 197.6 = -4.0 kcal/mol